Computed conformers (gas phase, atoms numbered as in the SMILES, hydrogens last, machine-learned potential, ±0.1 kcal/mol)

**CC[C@@]12C[C@@H](CC(O)(O)NC)S[C@@H]1S[C@@H]1CCS[C@H](O)[C@H]12**

{"conformer": "1", "shape": "C1-C2-C3-C4 49°; C4-C5-C6-C7 -168°; C5-C6-C7-O8 -49°; C6-C7-O8-H32 -74°; C6-C7-O9-H33 -149°; S14 on C15 equatorial; O20 on C19 equatorial; C3 on C21 equatorial", "relative_energy_kcal_per_mol": 0.00}
{"conformer": "2", "shape": "C1-C2-C3-C4 49°; C4-C5-C6-C7 -166°; C5-C6-C7-O8 -62°; C6-C7-O8-H32 63°; C6-C7-O9-H33 172°; S14 on C15 equatorial; O20 on C19 equatorial; C3 on C21 equatorial", "relative_energy_kcal_per_mol": 0.32}
{"conformer": "3", "shape": "C1-C2-C3-C4 -52°; C4-C5-C6-C7 -71°; C5-C6-C7-O8 -169°; C6-C7-O8-H32 68°; C6-C7-O9-H33 76°; S14 on C15 equatorial; O20 on C19 equatorial; C3 on C21 equatorial", "relative_energy_kcal_per_mol": 0.33}
{"conformer": "4", "shape": "C1-C2-C3-C4 -68°; C4-C5-C6-C7 177°; C5-C6-C7-O8 -77°; C6-C7-O8-H32 50°; C6-C7-O9-H33 -168°", "relative_energy_kcal_per_mol": 1.45}
{"conformer": "5", "shape": "C1-C2-C3-C4 -71°; C4-C5-C6-C7 -169°; C5-C6-C7-O8 177°; C6-C7-O8-H32 97°; C6-C7-O9-H33 74°", "relative_energy_kcal_per_mol": 1.46}

**CC[C@@]12C[C@@H](CC(O)(O)NC)S[C@@H]1S[C@H]1CCS[C@@H](O)[C@H]12**

{"conformer": "1", "shape": "C1-C2-C3-C4 60°; C4-C5-C6-C7 161°; C5-C6-C7-O8 -82°; C6-C7-O8-H32 59°; C6-C7-O9-H33 140°", "relative_energy_kcal_per_mol": 0.00}
{"conformer": "2", "shape": "C1-C2-C3-C4 -72°; C4-C5-C6-C7 -168°; C5-C6-C7-O8 177°; C6-C7-O8-H32 -57°; C6-C7-O9-H33 -172°", "relative_energy_kcal_per_mol": 3.23}
{"conformer": "3", "shape": "C1-C2-C3-C4 43°; C4-C5-C6-C7 -170°; C5-C6-C7-O8 -59°; C6-C7-O8-H32 -44°; C6-C7-O9-H33 -175°", "relative_energy_kcal_per_mol": 3.60}
{"conformer": "4", "shape": "C1-C2-C3-C4 -72°; C4-C5-C6-C7 77°; C5-C6-C7-O8 -166°; C6-C7-O8-H32 -163°; C6-C7-O9-H33 171°", "relative_energy_kcal_per_mol": 3.76}
{"conformer": "5", "shape": "C1-C2-C3-C4 -169°; C4-C5-C6-C7 -170°; C5-C6-C7-O8 -180°; C6-C7-O8-H32 -175°; C6-C7-O9-H33 -45°", "relative_energy_kcal_per_mol": 4.95}

**C[C@@H](CO)CCS**

{"conformer": "1", "shape": "C1-C2-C3-O4 -177°; C2-C3-O4-H14 -84°; C1-C2-C5-C6 -67°; C2-C5-C6-S7 -85°; C5-C6-S7-H19 -70°", "relative_energy_kcal_per_mol": 0.00}
{"conformer": "2", "shape": "C1-C2-C3-O4 -170°; C2-C3-O4-H14 48°; C1-C2-C5-C6 179°; C2-C5-C6-S7 -56°; C5-C6-S7-H19 -58°", "relative_energy_kcal_per_mol": 0.04}
{"conformer": "3", "shape": "C1-C2-C3-O4 68°; C2-C3-O4-H14 -174°; C1-C2-C5-C6 -178°; C2-C5-C6-S7 -64°; C5-C6-S7-H19 71°", "relative_energy_kcal_per_mol": 0.07}
{"conformer": "4", "shape": "C1-C2-C3-O4 63°; C2-C3-O4-H14 -178°; C1-C2-C5-C6 61°; C2-C5-C6-S7 60°; C5-C6-S7-H19 62°", "relative_energy_kcal_per_mol": 0.27}
{"conformer": "5", "shape": "C1-C2-C3-O4 67°; C2-C3-O4-H14 -177°; C1-C2-C5-C6 179°; C2-C5-C6-S7 -176°; C5-C6-S7-H19 61°", "relative_energy_kcal_per_mol": 0.40}

**N#Cc1ccc(C[P@@H][N+](=O)[O-])cc1**

{"conformer": "1", "shape": "C5-C6-C7-P8 96°; C6-C7-P8-N9 -59°; C7-P8-N9-O10 138°", "relative_energy_kcal_per_mol": 0.00}
{"conformer": "2", "shape": "C5-C6-C7-P8 93°; C6-C7-P8-N9 -162°; C7-P8-N9-O10 -36°", "relative_energy_kcal_per_mol": 0.85}
{"conformer": "3", "shape": "C5-C6-C7-P8 73°; C6-C7-P8-N9 90°; C7-P8-N9-O10 -22°", "relative_energy_kcal_per_mol": 1.06}
{"conformer": "4", "shape": "C5-C6-C7-P8 -95°; C6-C7-P8-N9 95°; C7-P8-N9-O10 162°", "relative_energy_kcal_per_mol": 1.10}

**N[C@@H]1CCCC[C@@H](NO)[C@@H]1C(F)(F)F**

{"conformer": "1", "shape": "H15-N1-C2-C3 66°; C6-C7-N8-O9 -162°; C7-N8-O9-H28 -133°; C7-C10-C11-F12 58°", "relative_energy_kcal_per_mol": 0.00}
{"conformer": "2", "shape": "H15-N1-C2-C3 -52°; C6-C7-N8-O9 58°; C7-N8-O9-H28 123°; C7-C10-C11-F12 77°", "relative_energy_kcal_per_mol": 0.02}
{"conformer": "3", "shape": "H15-N1-C2-C3 -62°; C6-C7-N8-O9 -75°; C7-N8-O9-H28 126°; C7-C10-C11-F12 176°", "relative_energy_kcal_per_mol": 1.17}
{"conformer": "4", "shape": "H15-N1-C2-C3 -166°; C6-C7-N8-O9 -62°; C7-N8-O9-H28 -122°; C7-C10-C11-F12 -59°", "relative_energy_kcal_per_mol": 1.19}
{"conformer": "5", "shape": "H15-N1-C2-C3 -53°; C6-C7-N8-O9 176°; C7-N8-O9-H28 121°; C7-C10-C11-F12 56°", "relative_energy_kcal_per_mol": 2.26}

**N[C@@H]1CCCC[C@H](NO)[C@H]1C(F)(F)F**

{"conformer": "1", "shape": "H15-N1-C2-C3 -74°; C6-C7-N8-O9 166°; C7-N8-O9-H28 96°; C7-C10-C11-F12 -51°; hydrogen bond O9-H···N1 2.04 Å", "relative_energy_kcal_per_mol": 0.00}
{"conformer": "2", "shape": "H15-N1-C2-C3 -86°; C6-C7-N8-O9 174°; C7-N8-O9-H28 -119°; C7-C10-C11-F12 -64°", "relative_energy_kcal_per_mol": 1.84}
{"conformer": "3", "shape": "H15-N1-C2-C3 -172°; C6-C7-N8-O9 48°; C7-N8-O9-H28 121°; C7-C10-C11-F12 -45°", "relative_energy_kcal_per_mol": 2.54}
{"conformer": "4", "shape": "H15-N1-C2-C3 83°; C6-C7-N8-O9 -58°; C7-N8-O9-H28 -132°; C7-C10-C11-F12 -61°", "relative_energy_kcal_per_mol": 3.16}
{"conformer": "5", "shape": "H15-N1-C2-C3 -176°; C6-C7-N8-O9 -42°; C7-N8-O9-H28 -84°; C7-C10-C11-F12 67°; hydrogen bond O9-H···N1 1.84 Å", "relative_energy_kcal_per_mol": 3.36}